Conformers, calculated (gas phase, atoms numbered as in the SMILES, hydrogens last, machine-learned potential, ±0.1 kcal/mol)

C[C@@H](CO)c1nnc([C@H](C)[C@@H](O)C#N)cc1O/C=N/O

conformer,shape,energy above the lowest (kcal/mol)
1,C1-C2-C3-O4 54°; C2-C3-O4-H27 62°; C1-C2-C5-N6 -97°; N7-C8-C9-C10 -162°; C8-C9-C11-O12 -65°; hydrogen bond O4-H···N6 2.08 Å; hydrogen bond O12-H···N7 2.02 Å,0.00
2,C1-C2-C3-O4 52°; C2-C3-O4-H27 53°; C1-C2-C5-N6 -78°; N7-C8-C9-C10 101°; C8-C9-C11-O12 69°; hydrogen bond O4-H···N6 2.06 Å; hydrogen bond O12-H···N7 2.01 Å,1.95
3,C1-C2-C3-O4 55°; C2-C3-O4-H27 63°; C1-C2-C5-N6 -101°; N7-C8-C9-C10 67°; C8-C9-C11-O12 -177°; hydrogen bond O4-H···N6 2.07 Å,3.56
4,C1-C2-C3-O4 176°; C2-C3-O4-H27 59°; C1-C2-C5-N6 -35°; N7-C8-C9-C10 104°; C8-C9-C11-O12 69°; hydrogen bond O12-H···N7 2.00 Å,3.75
5,C1-C2-C3-O4 167°; C2-C3-O4-H27 61°; C1-C2-C5-N6 111°; N7-C8-C9-C10 97°; C8-C9-C11-O12 70°; hydrogen bond O12-H···N7 1.98 Å,4.36

C[C@@H](CO)c1nnc([C@H](C)[C@@H](O)C#N)cc1O/C=N\O

conformer,shape,energy above the lowest (kcal/mol)
1,C1-C2-C3-O4 -168°; C2-C3-O4-H27 -68°; C1-C2-C5-N6 -39°; N7-C8-C9-C10 54°; C8-C9-C11-O12 -176°; hydrogen bond O4-H···O20 2.08 Å; hydrogen bond O20-H···N14 2.22 Å,0.00
2,C1-C2-C3-O4 70°; C2-C3-O4-H27 -59°; C1-C2-C5-N6 130°; N7-C8-C9-C10 -174°; C8-C9-C11-O12 -67°; hydrogen bond O12-H···N7 1.94 Å,0.73
3,C1-C2-C3-O4 71°; C2-C3-O4-H27 -57°; C1-C2-C5-N6 -19°; N7-C8-C9-C10 179°; C8-C9-C11-O12 -68°; hydrogen bond O12-H···N7 1.92 Å,0.77
4,C1-C2-C3-O4 178°; C2-C3-O4-H27 56°; C1-C2-C5-N6 117°; N7-C8-C9-C10 95°; C8-C9-C11-O12 69°; hydrogen bond O12-H···N7 1.96 Å,1.90
5,C1-C2-C3-O4 176°; C2-C3-O4-H27 53°; C1-C2-C5-N6 115°; N7-C8-C9-C10 49°; C8-C9-C11-O12 -178°,2.06